Geometry and vibrations of NC[C@@H]1[C@H](N)C[C@@]2(C#C[C@@H]3CCCCS3)CC[C@H]12, C15H24N2S (calculated, isolated molecules, Å, at the energy minimum)

Vibrational wavenumbers, cm⁻¹: 1, 34, 44, 88, 91, 118, 142, 154, 172, 210, 252, 257, 264, 279, 318, 331, 351, 357, 369, 388, 424, 445, 459, 482, 492, 526, 568, 584, 655, 690, 695, 703, 732, 770, 818, 824, 843, 850, 855, 882, 899, 912, 936, 951, 960, 974, 981, 1004, 1022, 1036, 1039, 1062, 1080, 1085, 1102, 1107, 1115, 1134, 1146, 1156, 1178, 1188, 1195, 1202, 1228, 1236, 1241, 1248, 1259, 1263, 1280, 1291, 1295, 1318, 1325, 1330, 1336, 1350, 1376, 1377, 1389, 1395, 1414, 1422, 1451, 1469, 1480, 1484, 1488, 1496, 1498, 1502, 1518, 1654, 1676, 2288, 2984, 2997, 3017, 3019, 3025, 3031, 3036, 3038, 3054, 3067, 3070, 3076, 3077, 3082, 3090, 3105, 3122, 3125, 3134, 3146, 3480, 3494, 3559, 3581
Zero-point energy: 234.1 kcal/mol
Entropy at 298.15 K (vibrations below 60 cm^-1 counted as 60): 561.9 J/(mol K)
Rotational constants (GHz): 0.622, 0.235, 0.206

42
NC[C@@H]1[C@H](N)C[C@@]2(C#C[C@@H]3CCCCS3)CC[C@H]12 C15H24N2S
C -1.489 1.437 2.035
H -2.780 2.698 0.783
H 0.985 -4.363 -3.750
H -0.936 -0.362 3.042
C 0.558 -3.861 -1.714
H -0.365 3.156 2.437
H -2.906 -1.571 2.179
C 0.451 2.234 0.777
N -2.368 1.060 -0.387
H 0.547 -0.680 -2.973
C 0.796 0.951 0.161
H -1.578 0.495 -0.679
H 1.903 -2.186 -4.430
C 1.112 -0.068 -0.408
C 1.295 1.917 2.733
C 1.486 -1.111 -2.621
H -0.821 3.913 0.326
H -1.003 -0.539 1.298
H 2.753 -2.798 -3.026
H 1.664 3.834 1.706
H 1.649 0.892 2.639
C -0.137 2.116 2.180
H -3.029 0.421 0.041
H 1.517 2.303 3.725
C 1.790 -2.405 -3.368
C -0.730 2.864 0.043
C -1.503 -0.079 2.147
H 2.692 2.535 1.028
H 1.493 -4.263 -1.317
C 1.739 2.768 1.496
H -0.237 -3.109 -3.556
S 0.034 -2.472 -0.682
N -2.888 -0.560 2.169
H -0.212 -4.620 -1.586
H -2.183 1.813 2.793
H -0.707 2.788 -1.041
C 0.719 -3.473 -3.176
C 1.382 -1.317 -1.109
C -1.937 2.029 0.612
H 2.314 -1.753 -0.738
H 2.274 -0.379 -2.808
H -3.345 -0.253 3.019